Conformers, computed (isolated molecules, atoms numbered as in the SMILES, hydrogens last, ±0.4 kJ/mol):

**C=CCC/C(CCO)=N/O**

conformer: shape, ΔE (kJ/mol)
1: C1-C2-C3-C4 -2°; C2-C3-C4-C5 -69°; C3-C4-C5-C6 -58°; C4-C5-C6-C7 111°; C5-C6-C7-O8 -68°, 0.0
2: C1-C2-C3-C4 -122°; C2-C3-C4-C5 57°; C3-C4-C5-C6 66°; C4-C5-C6-C7 92°; C5-C6-C7-O8 67°; hydrogen bond O8-H···O10 1.96 Å, 3.7
3: C1-C2-C3-C4 117°; C2-C3-C4-C5 178°; C3-C4-C5-C6 -175°; C4-C5-C6-C7 93°; C5-C6-C7-O8 72°; hydrogen bond O8-H···O10 1.96 Å, 3.8
4: C1-C2-C3-C4 -5°; C2-C3-C4-C5 -69°; C3-C4-C5-C6 -55°; C4-C5-C6-C7 100°; C5-C6-C7-O8 79°; hydrogen bond O8-H···O10 1.95 Å, 5.0
5: C1-C2-C3-C4 0°; C2-C3-C4-C5 -177°; C3-C4-C5-C6 76°; C4-C5-C6-C7 94°; C5-C6-C7-O8 73°; hydrogen bond O8-H···O10 1.97 Å, 5.1

**C=CCC/C(CCO)=N\O**

1: C1-C2-C3-C4 116°; C2-C3-C4-C5 176°; C3-C4-C5-C6 -95°; C4-C5-C6-C7 172°; C5-C6-C7-O8 65°; hydrogen bond O8-H···N9 2.15 Å, 0.0
2: C1-C2-C3-C4 -7°; C2-C3-C4-C5 -65°; C3-C4-C5-C6 -47°; C4-C5-C6-C7 -168°; C5-C6-C7-O8 -67°; hydrogen bond O8-H···N9 2.14 Å, 1.7
3: C1-C2-C3-C4 113°; C2-C3-C4-C5 -63°; C3-C4-C5-C6 103°; C4-C5-C6-C7 86°; C5-C6-C7-O8 67°, 5.1
4: C1-C2-C3-C4 118°; C2-C3-C4-C5 -179°; C3-C4-C5-C6 102°; C4-C5-C6-C7 -59°; C5-C6-C7-O8 -56°, 7.2
5: C1-C2-C3-C4 -118°; C2-C3-C4-C5 -177°; C3-C4-C5-C6 96°; C4-C5-C6-C7 -175°; C5-C6-C7-O8 179°, 10.2

**CO/C=C(\O)CCCl**

1: C1-O2-C3-C4 141°; C3-C4-O5-H13 -1°; C3-C4-C6-C7 120°; C4-C6-C7-Cl8 -67°, 0.0
2: C1-O2-C3-C4 -143°; C3-C4-O5-H13 0°; C3-C4-C6-C7 114°; C4-C6-C7-Cl8 179°, 0.6
3: C1-O2-C3-C4 -142°; C3-C4-O5-H13 1°; C3-C4-C6-C7 0°; C4-C6-C7-Cl8 -70°, 6.8
4: C1-O2-C3-C4 142°; C3-C4-O5-H13 0°; C3-C4-C6-C7 3°; C4-C6-C7-Cl8 180°, 7.0
5: C1-O2-C3-C4 143°; C3-C4-O5-H13 1°; C3-C4-C6-C7 -93°; C4-C6-C7-Cl8 -66°, 12.9

**O=C(O)[C@@H]1CCN(C(=O)O)C1**

1: O1-C2-O3-H12 1°; O1-C2-C4-C5 3°; C6-N7-C8-O9 179°; N7-C8-O10-H18 -180°, 0.0
2: O1-C2-O3-H12 1°; O1-C2-C4-C5 0°; C6-N7-C8-O9 -4°; N7-C8-O10-H18 179°, 1.1
3: O1-C2-O3-H12 1°; O1-C2-C4-C5 8°; C6-N7-C8-O9 178°; N7-C8-O10-H18 -180°, 1.6
4: O1-C2-O3-H12 -1°; O1-C2-C4-C5 96°; C6-N7-C8-O9 -175°; N7-C8-O10-H18 179°, 1.7
5: O1-C2-O3-H12 0°; O1-C2-C4-C5 5°; C6-N7-C8-O9 2°; N7-C8-O10-H18 -180°, 1.8

**NC[C@@H]1CC[C@@H](CO)C1**

1: H10-N1-C2-C3 -176°; N1-C2-C3-C4 -64°; C5-C6-C7-O8 -63°; C6-C7-O8-H22 61°, 0.0
2: H10-N1-C2-C3 -65°; N1-C2-C3-C4 -176°; C5-C6-C7-O8 -63°; C6-C7-O8-H22 61°, 0.4
3: H10-N1-C2-C3 -68°; N1-C2-C3-C4 -179°; C5-C6-C7-O8 60°; C6-C7-O8-H22 65°, 0.5
4: H10-N1-C2-C3 65°; N1-C2-C3-C4 -64°; C5-C6-C7-O8 -62°; C6-C7-O8-H22 180°, 0.5
5: H10-N1-C2-C3 -177°; N1-C2-C3-C4 -178°; C5-C6-C7-O8 -176°; C6-C7-O8-H22 -58°, 1.0

**CN[C@@H]1C[C@@H](F)c2ccccc21**

1: C1-N2-C3-C4 -63°, 0.0
2: C1-N2-C3-C4 -178°, 3.1
3: C1-N2-C3-C4 -72°, 3.7
4: C1-N2-C3-C4 69°, 4.9
5: C1-N2-C3-C4 63°, 5.6